Bonds broken and formed, calculated (gas phase, 298.15 K, bond dissociation enthalpies in kJ/mol, from a machine-learned potential, ±2 kJ/mol)

CC=Cc1cccc(S(C)(=O)=O)c1 + hydrogen bromide, Br -> CS(=O)(=O)c1cccc(C=CBr)c1 + methane, C
Broken: C-C in CC=Cc1cccc(S(C)(=O)=O)c1 426.8, Br-H in hydrogen bromide, Br 364.7
Formed: C-Br in CS(=O)(=O)c1cccc(C=CBr)c1 333.2, C-H in methane, C 438.0
ΔH = 791.5 - 771.2 = 20.3 kJ/mol